# Calculated isomers (gas phase, 298.15 K)

## C10H18 (±0.009 eV)

isomer	ΔH relative to the lowest isomer listed (eV)
C=C[C@H]1CC[C@H]1C(C)(C)C	0.140
C=C[C@H]1CC[C@@H]1C(C)(C)C	0.000

## C14H25N3O (±0.012 eV)

isomer	ΔH relative to the lowest isomer listed (eV)
O=C(C1CCNCC1)[C@H]1CN[C@H]2CCNC[C@H]2C1	0.373
O=C(C1CCNCC1)[C@H]1CN[C@H]2CCNC[C@@H]2C1	0.268
O=C(C1CCNCC1)[C@H]1CN[C@@H]2CCNC[C@H]2C1	0.000
O=C(C1CCNCC1)[C@H]1CN[C@@H]2CCNC[C@@H]2C1	0.341

## C7H10N2O2S (±0.02 eV)

isomer	ΔH relative to the lowest isomer listed (eV)
CS(=O)(=O)c1ccc(CN)nc1	0.083
CS(=O)(=O)c1ncccc1CN	0.143
NC[C@H](Cc1cccs1)[N+](=O)[O-]	2.301
CS(=O)(=O)c1cncc(CN)c1	0.186
CC(=O)Nc1ccc([S@](C)=O)[nH]1	0.000

## C14H25NS3 (±0.03 eV)

isomer	ΔH relative to the lowest isomer listed (eV)
C1CC[C@H]2CCCN[C@@]2(SC[C@H]2CCCS2)SC1	0.126
C1CSC[C@H](SC[C@@]23CCNC[C@H]2CCCS3)C1	0.000